**Bond lengths and angles, calculated (isolated molecules, atoms numbered as in the SMILES, hydrogens last)**

COc1cc2cccc(N)c2[nH]1

| bond | length (Å) |
| --- | --- |
| C1-O2 | 1.420 |
| O2-C3 | 1.342 |
| C3:C4 | 1.367 |
| C4:C5 | 1.441 |
| C5:C6 | 1.400 |
| C6:C7 | 1.385 |
| C7:C8 | 1.403 |
| C8:C9 | 1.389 |
| C9-N10 | 1.410 |
| C9:C11 | 1.392 |
| C11:N12 | 1.386 |
| N12:C3 | 1.374 |
| C11:C5 | 1.405 |

| angle | value (degrees) |
| --- | --- |
| C1-O2-C3 | 113.8 |
| O2-C3-C4 | 132.8 |
| O2-C3-N12 | 116.2 |
| C4-C3-N12 | 111.1 |
| C3-C4-C5 | 106.0 |
| C4-C5-C6 | 133.9 |
| C4-C5-C11 | 107.0 |
| C6-C5-C11 | 119.1 |
| C5-C6-C7 | 118.2 |
| C6-C7-C8 | 121.7 |
| C7-C8-C9 | 121.1 |
| C8-C9-N10 | 123.6 |
| C8-C9-C11 | 116.6 |
| N10-C9-C11 | 119.7 |

C#CN(C(=O)c1cc[nH]c1)[C@@]12NC[C@@H]3CCNCC[C@@H]3[C@H]1NCS2

| bond | length (Å) |
| --- | --- |
| C1#C2 | 1.206 |
| C2-N3 | 1.352 |
| N3-C4 | 1.394 |
| C4=O5 | 1.219 |
| C4-C6 | 1.471 |
| C6:C7 | 1.427 |
| C7:C8 | 1.366 |
| C8:N9 | 1.375 |
| N9:C10 | 1.359 |
| N3-C11 | 1.532 |
| C11-N12 | 1.439 |
| N12-C13 | 1.468 |
| C13-C14 | 1.533 |
| C14-C15 | 1.534 |
| C15-C16 | 1.532 |
| C16-N17 | 1.454 |
| N17-C18 | 1.459 |
| C18-C19 | 1.532 |
| C19-C20 | 1.533 |
| C20-C21 | 1.521 |
| C21-N22 | 1.445 |
| N22-C23 | 1.434 |
| C23-S24 | 1.877 |
| C10:C6 | 1.382 |
| C21-C11 | 1.551 |
| S24-C11 | 1.814 |
| C20-C14 | 1.548 |

| angle | value (degrees) |
| --- | --- |
| C1-C2-N3 | 173.6 |
| C2-N3-C4 | 119.5 |
| C2-N3-C11 | 111.6 |
| C4-N3-C11 | 126.8 |
| N3-C4-O5 | 121.7 |
| N3-C4-C6 | 118.7 |
| O5-C4-C6 | 119.5 |
| C4-C6-C7 | 121.3 |
| C4-C6-C10 | 131.3 |
| C7-C6-C10 | 107.1 |
| C6-C7-C8 | 107.4 |
| C7-C8-N9 | 107.7 |
| C8-N9-C10 | 110.3 |
| N9-C10-C6 | 107.5 |

C#CN(C(=O)c1cc[nH]c1)[C@@]12NC[C@@H]3CCNCC[C@H]3[C@H]1NCS2

| bond | length (Å) |
| --- | --- |
| C1#C2 | 1.204 |
| C2-N3 | 1.357 |
| N3-C4 | 1.394 |
| C4=O5 | 1.221 |
| C4-C6 | 1.473 |
| C6:C7 | 1.429 |
| C7:C8 | 1.368 |
| C8:N9 | 1.374 |
| N9:C10 | 1.357 |
| N3-C11 | 1.521 |
| C11-N12 | 1.439 |
| N12-C13 | 1.469 |
| C13-C14 | 1.531 |
| C14-C15 | 1.529 |
| C15-C16 | 1.521 |
| C16-N17 | 1.458 |
| N17-C18 | 1.462 |
| C18-C19 | 1.525 |
| C19-C20 | 1.531 |
| C20-C21 | 1.528 |
| C21-N22 | 1.443 |
| N22-C23 | 1.441 |
| C23-S24 | 1.876 |
| C10:C6 | 1.380 |
| C21-C11 | 1.556 |
| S24-C11 | 1.813 |
| C20-C14 | 1.550 |

| angle | value (degrees) |
| --- | --- |
| C1-C2-N3 | 178.6 |
| C2-N3-C4 | 118.7 |
| C2-N3-C11 | 116.4 |
| C4-N3-C11 | 122.7 |
| N3-C4-O5 | 121.2 |
| N3-C4-C6 | 118.9 |
| O5-C4-C6 | 119.9 |
| C4-C6-C7 | 132.7 |
| C4-C6-C10 | 119.9 |
| C7-C6-C10 | 107.0 |
| C6-C7-C8 | 107.1 |
| C7-C8-N9 | 108.0 |
| C8-N9-C10 | 109.9 |
| N9-C10-C6 | 107.9 |

CC(C)(C)N1C[C@@H]2ONC[C@@H]21

| bond | length (Å) |
| --- | --- |
| C1-C2 | 1.533 |
| C2-C3 | 1.524 |
| C2-C4 | 1.523 |
| C2-N5 | 1.464 |
| N5-C6 | 1.478 |
| C6-C7 | 1.538 |
| C7-O8 | 1.420 |
| O8-N9 | 1.443 |
| N9-C10 | 1.463 |
| C10-C11 | 1.518 |
| C11-N5 | 1.478 |
| C11-C7 | 1.541 |

| angle | value (degrees) |
| --- | --- |
| C1-C2-C3 | 109.4 |
| C1-C2-C4 | 109.6 |
| C1-C2-N5 | 113.5 |
| C3-C2-C4 | 109.9 |
| C3-C2-N5 | 107.4 |
| C4-C2-N5 | 107.0 |
| C2-N5-C6 | 120.4 |
| C2-N5-C11 | 120.6 |
| C6-N5-C11 | 92.0 |
| N5-C6-C7 | 89.4 |
| C6-C7-O8 | 116.7 |
| C6-C7-C11 | 87.4 |
| O8-C7-C11 | 106.5 |
| C7-O8-N9 | 108.0 |

CC(C)(C)N1C[C@@H]2ONC[C@H]21

| bond | length (Å) |
| --- | --- |
| C1-C2 | 1.523 |
| C2-C3 | 1.530 |
| C2-C4 | 1.523 |
| C2-N5 | 1.468 |
| N5-C6 | 1.506 |
| C6-C7 | 1.546 |
| C7-O8 | 1.401 |
| O8-N9 | 1.516 |
| N9-C10 | 1.512 |
| C10-C11 | 1.508 |
| C11-N5 | 1.481 |
| C11-C7 | 1.490 |

| angle | value (degrees) |
| --- | --- |
| C1-C2-C3 | 109.5 |
| C1-C2-C4 | 110.1 |
| C1-C2-N5 | 106.3 |
| C3-C2-C4 | 109.4 |
| C3-C2-N5 | 114.4 |
| C4-C2-N5 | 106.9 |
| C2-N5-C6 | 120.9 |
| C2-N5-C11 | 120.0 |
| C6-N5-C11 | 86.7 |
| N5-C6-C7 | 83.9 |
| C6-C7-O8 | 135.4 |
| C6-C7-C11 | 84.9 |
| O8-C7-C11 | 105.3 |
| C7-O8-N9 | 100.9 |

CC(=O)OCN(C)C(=O)CC(F)(F)F

| bond | length (Å) |
| --- | --- |
| C1-C2 | 1.498 |
| C2=O3 | 1.205 |
| C2-O4 | 1.347 |
| O4-C5 | 1.437 |
| C5-N6 | 1.432 |
| N6-C7 | 1.460 |
| N6-C8 | 1.369 |
| C8=O9 | 1.215 |
| C8-C10 | 1.522 |
| C10-C11 | 1.509 |
| C11-F12 | 1.338 |
| C11-F13 | 1.329 |
| C11-F14 | 1.343 |

| angle | value (degrees) |
| --- | --- |
| C1-C2-O3 | 125.6 |
| C1-C2-O4 | 110.8 |
| O3-C2-O4 | 123.6 |
| C2-O4-C5 | 116.0 |
| O4-C5-N6 | 113.0 |
| C5-N6-C7 | 119.9 |
| C5-N6-C8 | 116.3 |
| C7-N6-C8 | 123.7 |
| N6-C8-O9 | 122.6 |
| N6-C8-C10 | 117.6 |
| O9-C8-C10 | 119.8 |
| C8-C10-C11 | 112.2 |
| C10-C11-F12 | 110.4 |
| C10-C11-F13 | 112.5 |